Bond lengths and angles, computed (gas phase, atoms numbered as in the SMILES, hydrogens last)

**C=C[C@H](S/C=C/CF)C(=C)C**

bond	length (Å)
C1=C2	1.331
C2-C3	1.499
C3-S4	1.840
S4-C5	1.745
C5=C6	1.336
C6-C7	1.486
C7-F8	1.394
C3-C9	1.507
C9=C10	1.336
C9-C11	1.500
C1-H12	1.080
C1-H13	1.082
C2-H14	1.084
C3-H15	1.090
C5-H16	1.085
C6-H17	1.083
C7-H18	1.090
C7-H19	1.089
C10-H20	1.082
C10-H21	1.081
C11-H22	1.090
C11-H23	1.090
C11-H24	1.087

angle	value (degrees)
C1-C2-C3	123.2
C2-C3-S4	105.6
C2-C3-C9	113.1
S4-C3-C9	111.7
C3-S4-C5	100.9
S4-C5-C6	123.1
C5-C6-C7	121.6
C6-C7-F8	110.2
C3-C9-C10	119.6
C3-C9-C11	118.1
C10-C9-C11	122.3

**C=C[C@H](S/C=C\CF)C(=C)C**

bond	length (Å)
C1=C2	1.331
C2-C3	1.499
C3-S4	1.840
S4-C5	1.750
C5=C6	1.337
C6-C7	1.487
C7-F8	1.392
C3-C9	1.506
C9=C10	1.335
C9-C11	1.499
C1-H12	1.080
C1-H13	1.082
C2-H14	1.083
C3-H15	1.091
C5-H16	1.082
C6-H17	1.083
C7-H18	1.091
C7-H19	1.090
C10-H20	1.081
C10-H21	1.082
C11-H22	1.087
C11-H23	1.091
C11-H24	1.091

angle	value (degrees)
C1-C2-C3	123.2
C2-C3-S4	105.8
C2-C3-C9	113.5
S4-C3-C9	111.5
C3-S4-C5	100.0
S4-C5-C6	124.1
C5-C6-C7	124.7
C6-C7-F8	109.3
C3-C9-C10	119.5
C3-C9-C11	118.1
C10-C9-C11	122.4

**C=C[C@H](S/C=C\CF)c1ccc(C#N)cc1**

bond	length (Å)
C1=C2	1.332
C2-C3	1.495
C3-S4	1.838
S4-C5	1.750
C5=C6	1.337
C6-C7	1.488
C7-F8	1.390
C3-C9	1.508
C9:C10	1.393
C10:C11	1.388
C11:C12	1.395
C12-C13	1.434
C13#N14	1.158
C12:C15	1.396
C15:C16	1.386
C16:C9	1.396
C1-H17	1.080
C1-H18	1.082
C2-H19	1.084
C3-H20	1.090
C5-H21	1.083
C6-H22	1.083
C7-H23	1.091
C7-H24	1.090
C10-H25	1.081
C11-H26	1.080
C15-H27	1.080
C16-H28	1.082

angle	value (degrees)
C1-C2-C3	123.2
C2-C3-S4	111.0
C2-C3-C9	112.7
S4-C3-C9	106.5
C3-S4-C5	100.1
S4-C5-C6	123.6
C5-C6-C7	125.0
C6-C7-F8	109.2
C3-C9-C10	120.0
C3-C9-C16	120.8
C10-C9-C16	119.2
C9-C10-C11	120.7
C10-C11-C12	119.6
C11-C12-C13	119.9

**C=C[C@H](S/C=C/CF)c1ccccc1**

bond	length (Å)
C1=C2	1.333
C2-C3	1.495
C3-S4	1.836
S4-C5	1.746
C5=C6	1.336
C6-C7	1.487
C7-F8	1.394
C3-C9	1.509
C9:C10	1.393
C10:C11	1.391
C11:C12	1.390
C12:C13	1.391
C13:C14	1.389
C14:C9	1.396
C1-H15	1.080
C1-H16	1.082
C2-H17	1.084
C3-H18	1.090
C5-H19	1.085
C6-H20	1.083
C7-H21	1.090
C7-H22	1.090
C10-H23	1.082
C11-H24	1.081
C12-H25	1.081
C13-H26	1.081
C14-H27	1.082

angle	value (degrees)
C1-C2-C3	123.4
C2-C3-S4	111.0
C2-C3-C9	112.4
S4-C3-C9	107.0
C3-S4-C5	100.4
S4-C5-C6	122.9
C5-C6-C7	121.8
C6-C7-F8	110.1
C3-C9-C10	119.9
C3-C9-C14	120.9
C10-C9-C14	119.1
C9-C10-C11	120.5
C10-C11-C12	120.1
C11-C12-C13	119.7

**C=C[C@H](S/C=C/CF)c1cccs1**

bond	length (Å)
C1=C2	1.332
C2-C3	1.496
C3-S4	1.838
S4-C5	1.747
C5=C6	1.336
C6-C7	1.487
C7-F8	1.393
C3-C9	1.496
C9:C10	1.367
C10:C11	1.421
C11:C12	1.364
C12:S13	1.712
S13:C9	1.723
C1-H14	1.080
C1-H15	1.082
C2-H16	1.084
C3-H17	1.090
C5-H18	1.085
C6-H19	1.083
C7-H20	1.090
C7-H21	1.089
C10-H22	1.080
C11-H23	1.079
C12-H24	1.077

angle	value (degrees)
C1-C2-C3	123.3
C2-C3-S4	110.8
C2-C3-C9	113.1
S4-C3-C9	107.2
C3-S4-C5	100.2
S4-C5-C6	122.9
C5-C6-C7	121.8
C6-C7-F8	110.0
C3-C9-C10	126.9
C3-C9-S13	122.1
C10-C9-S13	111.0
C9-C10-C11	112.9
C10-C11-C12	112.3
C11-C12-S13	111.8

**C=C[C@H](S/C=C\CF)c1cccs1**

bond	length (Å)
C1=C2	1.331
C2-C3	1.501
C3-S4	1.836
S4-C5	1.750
C5=C6	1.337
C6-C7	1.487
C7-F8	1.391
C3-C9	1.495
C9:C10	1.368
C10:C11	1.423
C11:C12	1.364
C12:S13	1.714
S13:C9	1.722
C1-H14	1.080
C1-H15	1.082
C2-H16	1.084
C3-H17	1.090
C5-H18	1.083
C6-H19	1.083
C7-H20	1.090
C7-H21	1.091
C10-H22	1.080
C11-H23	1.079
C12-H24	1.077

angle	value (degrees)
C1-C2-C3	123.3
C2-C3-S4	105.9
C2-C3-C9	112.6
S4-C3-C9	112.6
C3-S4-C5	100.7
S4-C5-C6	123.7
C5-C6-C7	125.0
C6-C7-F8	109.3
C3-C9-C10	126.8
C3-C9-S13	122.2
C10-C9-S13	111.0
C9-C10-C11	112.9
C10-C11-C12	112.2
C11-C12-S13	111.9